## Computed conformers (gas phase, atoms numbered as in the SMILES, hydrogens last, machine-learned potential, ±0.1 kcal/mol)

### CC(=O)[C@H]1C[N@]1CCl

conformer	shape	relative energy (kcal/mol)
1	C1-C2-C4-C5 -38°; C5-N6-C7-Cl8 -34°	0.00
2	C1-C2-C4-C5 -120°; C5-N6-C7-Cl8 -37°	2.36
3	C1-C2-C4-C5 -56°; C5-N6-C7-Cl8 -153°	2.36
4	C1-C2-C4-C5 -51°; C5-N6-C7-Cl8 85°	2.41
5	C1-C2-C4-C5 -34°; C5-N6-C7-Cl8 85°	2.48

### CC(=O)[C@H]1C[N@@]1CCl

conformer	shape	relative energy (kcal/mol)
1	C1-C2-C4-C5 167°; C5-N6-C7-Cl8 149°	0.00
2	C1-C2-C4-C5 156°; C5-N6-C7-Cl8 -91°	1.66
3	C1-C2-C4-C5 50°; C5-N6-C7-Cl8 23°	2.33

### CC(=O)[C@H]1CC[C@](OCc2cccc3c2NCCC3)(/C(S)=N/O)S1

conformer	shape	relative energy (kcal/mol)
1	C1-C2-C4-C5 164°; C6-C7-O8-C9 176°; C7-O8-C9-C10 165°; O8-C9-C10-C11 -111°; C6-C7-C20-S21 72°; hydrogen bond N16-H···O3 2.25 Å	0.00
2	C1-C2-C4-C5 172°; C6-C7-O8-C9 -71°; C7-O8-C9-C10 70°; O8-C9-C10-C11 -126°; C6-C7-C20-S21 178°; hydrogen bond N16-H···O8 2.09 Å	2.14
3	C1-C2-C4-C5 170°; C6-C7-O8-C9 60°; C7-O8-C9-C10 157°; O8-C9-C10-C11 114°; C6-C7-C20-S21 175°	2.16
4	C1-C2-C4-C5 -179°; C6-C7-O8-C9 170°; C7-O8-C9-C10 176°; O8-C9-C10-C11 -121°; C6-C7-C20-S21 -71°; hydrogen bond N16-H···O8 2.12 Å	2.99
5	C1-C2-C4-C5 166°; C6-C7-O8-C9 -60°; C7-O8-C9-C10 -163°; O8-C9-C10-C11 117°; C6-C7-C20-S21 -28°; hydrogen bond N16-H···O8 2.21 Å	5.69

### CC(=O)[C@H]1CC[C@](OCc2cccc3c2NCCC3)(/C(S)=N\O)S1

conformer	shape	relative energy (kcal/mol)
1	C1-C2-C4-C5 174°; C6-C7-O8-C9 157°; C7-O8-C9-C10 164°; O8-C9-C10-C11 -116°; C6-C7-C20-S21 123°; hydrogen bond N16-H···O3 2.28 Å; hydrogen bond N16-H···O8 2.22 Å	0.00
2	C1-C2-C4-C5 73°; C6-C7-O8-C9 180°; C7-O8-C9-C10 -172°; O8-C9-C10-C11 -110°; C6-C7-C20-S21 -103°; hydrogen bond O23-H···O8 1.80 Å	0.51
3	C1-C2-C4-C5 -175°; C6-C7-O8-C9 -66°; C7-O8-C9-C10 177°; O8-C9-C10-C11 -116°; C6-C7-C20-S21 6°; hydrogen bond N16-H···O23 2.18 Å; hydrogen bond N16-H···O8 2.21 Å	1.14
4	C1-C2-C4-C5 95°; C6-C7-O8-C9 179°; C7-O8-C9-C10 -173°; O8-C9-C10-C11 117°; C6-C7-C20-S21 -113°; hydrogen bond N16-H···O23 2.19 Å; hydrogen bond N16-H···O8 2.19 Å	2.21
5	C1-C2-C4-C5 171°; C6-C7-O8-C9 51°; C7-O8-C9-C10 167°; O8-C9-C10-C11 110°; C6-C7-C20-S21 -102°; hydrogen bond O23-H···O8 1.80 Å	2.37